Bonds broken and formed, calculated (isolated molecules, 298.15 K, bond dissociation enthalpies in kJ/mol, ±1.8 kJ/mol):

C=CCCP(C)(C)=O + [H][H] -> CCP(C)(C)=O + C=C: ΔH -31.5 kJ/mol
  broken: C-C in C=CCCP(C)(C)=O 415.9, H-H in [H][H] 435.4
  formed: C-H in CCP(C)(C)=O 420.7, C-H in C=C 462.1

CC=NC + ClCl -> CC=NCl + CCl: ΔH -23.5 kJ/mol
  broken: N-C in CC=NC 310.5, Cl-Cl in ClCl 242.0
  formed: N-Cl in CC=NCl 226.3, C-Cl in CCl 349.7